Calculated geometry (gas phase, Å, at the energy minimum)

36
C18H18
C -2.472 3.112 -1.282
C -0.194 -0.227 2.903
C 1.031 -0.302 2.248
H 3.412 -0.888 1.250
H 0.180 1.006 -3.374
H -3.552 3.152 0.574
H 2.688 1.161 -1.494
C 0.974 -0.206 -1.823
H 3.589 -1.086 -1.189
C -0.824 -2.343 1.954
H -2.077 -1.195 3.270
H 1.638 0.959 -0.071
H 0.634 -3.269 0.683
H -1.138 -0.320 -0.116
C -2.393 1.354 0.356
H -0.726 -0.465 -3.054
C -1.117 1.145 -1.688
C -2.874 2.593 -0.057
H 1.756 0.493 2.374
H -2.691 0.944 1.311
C 1.347 -1.392 1.437
C 2.660 -1.466 0.707
C 2.023 0.475 -0.969
C -1.598 2.390 -2.090
C -1.126 -1.247 2.757
H 1.159 -2.420 -1.952
C 2.603 -0.959 -0.736
C -0.182 0.354 -2.576
C -1.520 0.637 -0.453
H 3.004 -2.502 0.696
H -1.540 -3.145 1.839
H -0.419 0.628 3.526
C 1.463 -1.437 -1.615
C 0.402 -2.411 1.301
H -2.834 4.076 -1.608
H -1.285 2.799 -3.042
SMILES: C1=C(Cc2ccccc2)C[C@H]1Cc1ccccc1

32
C16H15N
H -2.524 0.483 1.194
H 0.987 -1.757 -1.512
H -2.489 -2.305 -0.232
H 2.795 -3.829 1.773
H -1.478 0.632 -2.577
H 0.559 -4.157 2.783
C -1.598 -0.415 -0.612
C -0.371 -2.471 -0.013
C -0.398 3.928 -0.265
C -1.540 1.683 -0.444
C 0.895 -2.286 -0.571
H 0.718 5.758 -0.115
C 2.029 -2.773 0.065
C -1.534 0.590 -1.498
C 0.964 1.986 -0.388
C 2.069 2.820 -0.308
C 0.771 4.680 -0.193
H -2.433 2.309 -0.445
H 3.002 -2.628 -0.383
C 1.913 -3.449 1.277
H -1.453 -3.294 1.643
H -0.745 0.435 1.247
C -1.614 0.504 0.593
H -1.360 4.421 -0.244
H 1.098 0.915 -0.466
C -0.315 2.544 -0.366
H 3.068 2.403 -0.323
C 0.658 -3.633 1.843
C -0.476 -3.146 1.200
N 1.996 4.153 -0.214
H -1.603 -2.199 -1.751
C -1.589 -1.901 -0.701
SMILES: C1=C(Cc2ccccc2)C[C@H]1c1ccncc1

17
C8H8O
H -3.220 -2.179 0.326
H 1.641 2.938 1.005
C -0.202 1.915 0.324
C 0.001 -1.877 -0.271
H 1.018 -2.130 -0.512
C 1.632 1.028 -0.179
C -0.465 -0.626 0.006
H 2.344 0.613 0.534
C 1.181 2.493 0.123
C 0.186 0.652 0.061
C -1.122 -2.756 -0.177
H -1.140 -3.820 -0.330
H -1.153 2.356 0.582
O -1.804 -0.674 0.266
C -2.180 -1.974 0.149
H 1.996 0.861 -1.192
H 1.286 3.180 -0.717
SMILES: C1=C(c2ccco2)CC1

22
C10H10OS
C 2.178 -3.417 0.340
C -0.980 1.591 -0.005
C -0.460 -0.681 1.119
S -1.710 2.448 1.300
C 0.226 -1.727 0.264
H -0.520 2.019 -2.068
C 0.174 -0.662 -0.883
H -0.367 -2.623 0.070
H -0.439 -0.945 -1.738
H 2.285 -1.293 0.875
H 3.252 -3.530 0.265
O 1.690 -3.164 1.661
C -0.498 0.239 0.134
H -1.561 4.415 -1.709
H -2.423 4.713 0.753
C 1.604 -2.120 0.689
H 1.151 -0.326 -1.232
H -0.789 -0.689 2.148
C -0.939 2.369 -1.136
C -1.957 3.838 0.332
H 1.583 -4.115 -0.237
C -1.500 3.658 -0.943
SMILES: C1=C(c2cccs2)C[C@H]1[C@@H]1CO1

19
C9H9N
H -1.011 2.006 0.829
H -0.136 2.393 3.108
C 0.133 0.196 0.547
H 1.030 -1.242 -2.103
C -1.203 0.501 -1.648
C -1.003 -0.524 -2.740
H -0.550 -0.149 -3.657
H 2.186 -0.986 2.965
H 1.419 -1.528 0.673
C -0.340 -0.091 -0.799
N 1.066 0.725 3.151
C 1.047 -0.646 1.176
C -0.302 1.315 1.262
C 1.476 -0.341 2.463
C -0.003 -1.215 -1.758
H -1.878 -1.121 -2.992
C 0.188 1.530 2.540
H -1.819 1.387 -1.585
H -0.300 -2.212 -1.433
SMILES: C1=C(c2ccncc2)CC1

29
C15H13N
C -4.324 1.003 -1.312
C 3.287 0.577 0.361
H 0.118 1.598 0.464
C 1.031 -0.412 0.584
H -1.341 -0.475 2.127
H -3.530 0.330 1.913
H -5.436 1.055 0.523
C -3.088 0.740 -1.896
H -5.158 1.318 -1.923
C 2.439 -0.520 0.232
H -2.959 0.851 -2.963
H 5.299 1.287 0.102
C 4.626 0.444 0.009
C 4.342 -1.735 -0.577
H -0.167 -2.267 0.228
C -0.996 -0.229 1.122
C 2.995 -1.707 -0.251
H 2.911 1.523 0.727
H 4.791 -2.645 -0.954
C -0.027 -1.244 0.550
H 0.529 1.106 2.127
C -4.480 0.854 0.061
H 2.388 -2.593 -0.371
C -3.405 0.445 0.844
H -1.060 0.122 -1.571
C -2.163 0.180 0.270
C -2.018 0.331 -1.111
C 0.234 0.751 1.139
N 5.163 -0.685 -0.454
SMILES: C1=C(c2ccncc2)C[C@H]1c1ccccc1